Computed positions (Å), relaxed molecules. Atoms in the order of the SMILES, hydrogens last

atom x y z
C1 1.843 -0.429 1.912
C2 1.111 -1.551 1.221
O3 1.352 -2.717 1.469
C4 0.076 -1.223 0.214
C5 -0.248 0.019 -0.157
C6 -1.289 0.315 -1.178
S7 -2.781 1.097 -0.463
C8 -0.819 1.260 -2.264
O9 0.180 1.927 -2.176
H10 1.143 0.208 2.450
H11 2.364 0.192 1.184
H12 2.559 -0.856 2.606
H13 -0.415 -2.084 -0.223
H14 0.253 0.877 0.272
H15 -1.667 -0.599 -1.638
H16 -2.168 2.230 -0.096
H17 -1.493 1.333 -3.133

Bonds of each atom but hydrogen, with their lengths:
C1: C2 1.507, H10 1.089, H11 1.090, H12 1.085
C2: C1 1.507, O3 1.216, C4 1.481
O3: C2 1.216
C4: C2 1.481, C5 1.336, H13 1.083
C5: C4 1.336, C6 1.488, H14 1.082
C6: C5 1.488, S7 1.830, C8 1.514, H15 1.091
S7: C6 1.830, H16 1.339
C8: C6 1.514, O9 1.204, H17 1.102
O9: C8 1.204

Double bonds: C2=O3, C4=C5, C8=O9

SMILES: CC(=O)/C=C/[C@@H](S)C=O

atom x y z
C1 -2.333 3.034 -0.393
C2 -1.976 1.571 -0.371
O3 -2.281 0.807 -1.270
N4 -1.283 1.153 0.727
C5 -0.716 -0.172 0.761
C6 0.529 -0.286 -0.099
Br7 1.913 1.038 0.797
N8 1.047 -1.552 -0.261
C9 2.115 -1.645 -1.240
C10 1.322 -2.315 0.945
H11 -2.303 3.488 0.595
H12 -3.325 3.145 -0.821
H13 -1.625 3.552 -1.039
H14 -0.854 1.852 1.310
H15 -0.503 -0.431 1.795
H16 -1.454 -0.865 0.356
H17 0.399 0.211 -1.053
H18 1.825 -1.115 -2.144
H19 2.283 -2.692 -1.485
H20 3.045 -1.211 -0.858
H21 2.133 -1.861 1.524
H22 1.611 -3.324 0.657
H23 0.435 -2.383 1.567

Bonds of each atom but hydrogen, with their lengths:
C1: C2 1.506, H11 1.088, H12 1.086, H13 1.089
C2: C1 1.506, O3 1.219, N4 1.364
O3: C2 1.219
N4: C2 1.364, C5 1.442, H14 1.006
C5: N4 1.442, C6 1.517, H15 1.087, H16 1.090
C6: C5 1.517, Br7 2.115, N8 1.377, H17 1.084
Br7: C6 2.115
N8: C6 1.377, C9 1.452, C10 1.453
C9: N8 1.452, H18 1.087, H19 1.088, H20 1.095
C10: N8 1.453, H21 1.095, H22 1.088, H23 1.085

Double bond: C2=O3

SMILES: CC(=O)NC[C@@H](Br)N(C)C

atom x y z
C1 -0.317 2.890 -1.528
N2 0.530 2.445 -0.435
C3 0.194 1.439 0.242
C4 1.024 0.968 1.405
C5 2.491 1.230 1.189
F6 2.962 0.410 0.209
F7 3.173 0.918 2.323
O8 -1.012 0.792 0.067
C9 -0.999 -0.581 -0.075
C10 -2.109 -1.272 0.393
C11 -2.168 -2.649 0.228
C12 -1.123 -3.330 -0.388
C13 -0.019 -2.624 -0.849
C14 0.048 -1.241 -0.705
H15 0.323 3.195 -2.352
H16 -1.022 2.132 -1.868
H17 -0.876 3.768 -1.205
H18 0.887 -0.095 1.586
H19 0.703 1.505 2.299
H20 2.719 2.253 0.908
H21 -2.906 -0.723 0.875
H22 -3.031 -3.191 0.589
H23 -1.169 -4.403 -0.507
H24 0.797 -3.144 -1.331
H25 0.902 -0.688 -1.070

Bonds of each atom but hydrogen, with their lengths:
C1: N2 1.453, H15 1.087, H16 1.090, H17 1.090
N2: C1 1.453, C3 1.258
C3: N2 1.258, C4 1.504, O8 1.380
C4: C3 1.504, C5 1.506, H18 1.087, H19 1.091
C5: C4 1.506, F6 1.362, F7 1.360, H20 1.085
F6: C5 1.362
F7: C5 1.360
O8: C3 1.380, C9 1.380
C9: O8 1.380, C10 1.389, C14 1.389
C10: C9 1.389, C11 1.388, H21 1.081
C11: C10 1.388, C12 1.391, H22 1.081
C12: C11 1.391, C13 1.389, H23 1.081
C13: C12 1.389, C14 1.392, H24 1.081
C14: C9 1.389, C13 1.392, H25 1.081

Double bond: N2=C3
Aromatic bonds: C9:C10, C9:C14, C10:C11, C11:C12, C12:C13, C13:C14

SMILES: C/N=C(/CC(F)F)Oc1ccccc1

atom x y z
C1 1.638 -1.646 -0.273
C2 0.195 -1.572 -0.694
O3 -0.248 -2.228 -1.609
C4 -0.716 -0.665 0.117
N5 -0.116 0.629 0.387
C6 -0.902 1.363 1.362
C7 -0.006 1.393 -0.845
H8 2.175 -2.315 -0.937
H9 2.083 -0.654 -0.274
H10 1.695 -2.011 0.753
H11 -0.898 -1.166 1.073
H12 -1.675 -0.590 -0.415
H13 -1.927 1.557 1.011
H14 -0.425 2.320 1.566
H15 -0.956 0.799 2.290
H16 0.471 2.349 -0.640
H17 0.603 0.854 -1.570
H18 -0.989 1.582 -1.302

Bonds of each atom but hydrogen, with their lengths:
C1: C2 1.505, H8 1.085, H9 1.087, H10 1.090
C2: C1 1.505, O3 1.210, C4 1.520
O3: C2 1.210
C4: C2 1.520, N5 1.452, H11 1.095, H12 1.099
N5: C4 1.452, C6 1.452, C7 1.454
C6: N5 1.452, H13 1.101, H14 1.089, H15 1.087
C7: N5 1.454, H16 1.088, H17 1.090, H18 1.100

Double bond: C2=O3

SMILES: CC(=O)CN(C)C